## Calculated interaction energies (gas phase, molecules kept rigid in the shapes that they have in contact, zero with the same shapes far apart, ±0.004 eV)

### COC#[N+][O-] and c1ccsc1, C···S

| distance (Å) | interaction energy (eV) |
| --- | --- |
| 3.34 | -0.159 |
| 3.54 | -0.230 |
| 3.74 | -0.248 |
| 3.94 | -0.238 |
| 4.14 | -0.215 |
| 4.44 | -0.174 |
| 4.74 | -0.136 |
| 5.24 | -0.086 |
| 5.74 | -0.053 |
| 6.74 | -0.020 |
| 7.74 | -0.008 |
| 9.74 | -0.001 |

### CC(C=O)C=O and OC=O, O···H

| distance (Å) | interaction energy (eV) |
| --- | --- |
| 1.37 | -0.101 |
| 1.57 | -0.386 |
| 1.77 | -0.446 |
| 1.97 | -0.415 |
| 2.17 | -0.355 |
| 2.47 | -0.263 |
| 2.77 | -0.190 |
| 3.27 | -0.113 |
| 3.77 | -0.070 |
| 4.77 | -0.032 |
| 5.77 | -0.016 |
| 7.77 | -0.006 |